# Conformers of C=C(N)/C=C\N(C)C, calculated (gas phase, atoms numbered as in the SMILES, hydrogens last, from a machine-learned potential, ±0.1 kcal/mol)

| conformer | shape | energy above the lowest (kcal/mol) |
| --- | --- | --- |
| 1 | C1-C2-N3-H11 -25°; C1-C2-C4-C5 -176°; C4-C5-N6-C7 -158° | 0.00 |
| 2 | C1-C2-N3-H11 14°; C1-C2-C4-C5 -42°; C4-C5-N6-C7 -35° | 2.15 |
| 3 | C1-C2-N3-H11 -158°; C1-C2-C4-C5 -70°; C4-C5-N6-C7 -1° | 2.38 |
| 4 | C1-C2-N3-H11 -157°; C1-C2-C4-C5 -38°; C4-C5-N6-C7 -176° | 2.80 |